# Electron affinities of radicals, calculated (gas phase, 298.15 K, ±0.6 kcal/mol)

radical,anion,electron affinity (kcal/mol)
[NH]C(OCCOC1CCCCC1)c1nnn[nH]1,[NH-]C(OCCOC1CCCCC1)c1nnn[nH]1,50.1
NC(OCCOC1CCCCC1)C1=NN=N[N]1,NC(OCCOC1CCCCC1)c1nnn[n-]1,100.7
NC(ON=Cc1snc(Sc2cnns2)c1C([O])=O)C(F)(F)F,NC(ON=Cc1snc(Sc2cnns2)c1C(=O)[O-])C(F)(F)F,112.1
NC([S])Cc1cncs1,NC([S-])Cc1cncs1,59.9